**Conformers (calculated, isolated molecules, atoms numbered as in the SMILES, hydrogens last, machine-learned potential, ±0.4 kJ/mol)**

c1cc(Sc2ncc[nH]2)ncn1:

| conformer | shape | energy above the lowest (kJ/mol) |
| --- | --- | --- |
| 1 | C2-C3-S4-C5 179°; C3-S4-C5-N6 -178°; hydrogen bond N9-H···N10 1.98 Å | 0.0 |
| 2 | C2-C3-S4-C5 8°; C3-S4-C5-N6 -86° | 6.1 |
| 3 | C2-C3-S4-C5 6°; C3-S4-C5-N6 -82° | 6.2 |

c1cc(Sc2nccnn2)c2ccncc2c1:

| conformer | shape | energy above the lowest (kJ/mol) |
| --- | --- | --- |
| 1 | C2-C3-S4-C5 -110°; C3-S4-C5-N6 4° | 0.0 |
| 2 | C2-C3-S4-C5 -109°; C3-S4-C5-N6 -177° | 0.4 |

c1cc(Sc2snnc2CNc2ccnnc2)c2scnc2c1:

| conformer | shape | energy above the lowest (kJ/mol) |
| --- | --- | --- |
| 1 | C2-C3-S4-C5 131°; C3-S4-C5-S6 130°; N8-C9-C10-N11 -102°; C9-C10-N11-C12 59°; C10-N11-C12-C13 15° | 0.0 |
| 2 | C2-C3-S4-C5 -33°; C3-S4-C5-S6 97°; N8-C9-C10-N11 -132°; C9-C10-N11-C12 62°; C10-N11-C12-C13 -175° | 5.3 |
| 3 | C2-C3-S4-C5 127°; C3-S4-C5-S6 138°; N8-C9-C10-N11 126°; C9-C10-N11-C12 168°; C10-N11-C12-C13 -8° | 8.0 |
| 4 | C2-C3-S4-C5 127°; C3-S4-C5-S6 135°; N8-C9-C10-N11 24°; C9-C10-N11-C12 -175°; C10-N11-C12-C13 -12° | 8.8 |
| 5 | C2-C3-S4-C5 -124°; C3-S4-C5-S6 -137°; N8-C9-C10-N11 -20°; C9-C10-N11-C12 169°; C10-N11-C12-C13 -167° | 9.9 |

c1cc2c(CCCc3ccc4cncnc4n3)nncc2nn1:

| conformer | shape | energy above the lowest (kJ/mol) |
| --- | --- | --- |
| 1 | C3-C4-C5-C6 78°; C4-C5-C6-C7 59°; C5-C6-C7-C8 -76°; C6-C7-C8-C9 151° | 0.0 |
| 2 | C3-C4-C5-C6 78°; C4-C5-C6-C7 -174°; C5-C6-C7-C8 71°; C6-C7-C8-C9 -171° | 0.4 |
| 3 | C3-C4-C5-C6 119°; C4-C5-C6-C7 -78°; C5-C6-C7-C8 57°; C6-C7-C8-C9 61° | 2.2 |
| 4 | C3-C4-C5-C6 130°; C4-C5-C6-C7 -33°; C5-C6-C7-C8 -37°; C6-C7-C8-C9 139° | 10.2 |

c1cc2c(CSc3cnc[nH]3)n[nH]c2cn1:

| conformer | shape | energy above the lowest (kJ/mol) |
| --- | --- | --- |
| 1 | C3-C4-C5-S6 84°; C4-C5-S6-C7 -66°; C5-S6-C7-C8 -85° | 0.0 |
| 2 | C3-C4-C5-S6 -85°; C4-C5-S6-C7 63°; C5-S6-C7-C8 87° | 0.1 |
| 3 | C3-C4-C5-S6 -65°; C4-C5-S6-C7 -46°; C5-S6-C7-C8 93° | 2.9 |
| 4 | C3-C4-C5-S6 111°; C4-C5-S6-C7 90°; C5-S6-C7-C8 126°; hydrogen bond N11-H···N12 2.07 Å | 3.5 |
| 5 | C3-C4-C5-S6 84°; C4-C5-S6-C7 -67°; C5-S6-C7-C8 100° | 6.6 |

c1cc2c(Cc3cn[nH]n3)cc3c(c2cn1)CCC3:

| conformer | shape | energy above the lowest (kJ/mol) |
| --- | --- | --- |
| 1 | C3-C4-C5-C6 -70°; C4-C5-C6-C7 -50° | 0.0 |
| 2 | C3-C4-C5-C6 68°; C4-C5-C6-C7 48° | 0.1 |
| 3 | C3-C4-C5-C6 175°; C4-C5-C6-C7 -83° | 3.9 |